Calculated conformers (isolated molecules, atoms numbered as in the SMILES, hydrogens last, from a machine-learned potential, ±0.4 kJ/mol)

C=C[C@H]1S[C@@H]1OC(=O)c1ccc([C@H](C)CC#N)nn1:

conformer: shape | ΔE (kJ/mol)
- 1: C1-C2-C3-S4 136°; S4-C5-O6-C7 89°; C5-O6-C7-O8 0°; O6-C7-C9-C10 -179°; C11-C12-C13-C14 -115° | 0.00
- 2: C1-C2-C3-S4 135°; S4-C5-O6-C7 -165°; C5-O6-C7-O8 1°; O6-C7-C9-C10 179°; C11-C12-C13-C14 38° | 8.29
- 3: C1-C2-C3-S4 6°; S4-C5-O6-C7 -157°; C5-O6-C7-O8 2°; O6-C7-C9-C10 -180°; C11-C12-C13-C14 -93° | 10.61
- 4: C1-C2-C3-S4 -112°; S4-C5-O6-C7 -171°; C5-O6-C7-O8 1°; O6-C7-C9-C10 179°; C11-C12-C13-C14 -121° | 12.27
- 5: C1-C2-C3-S4 -112°; S4-C5-O6-C7 -170°; C5-O6-C7-O8 0°; O6-C7-C9-C10 177°; C11-C12-C13-C14 -99° | 13.37

C=C[C@H]1S[C@@H]1OC(=O)c1ccc([C@@H](C)CC#N)nn1:

- 1: C1-C2-C3-S4 135°; S4-C5-O6-C7 88°; C5-O6-C7-O8 1°; O6-C7-C9-C10 -179°; C11-C12-C13-C14 -28° | 0.00
- 2: C1-C2-C3-S4 5°; S4-C5-O6-C7 88°; C5-O6-C7-O8 1°; O6-C7-C9-C10 -178°; C11-C12-C13-C14 -21° | 3.95
- 3: C1-C2-C3-S4 4°; S4-C5-O6-C7 85°; C5-O6-C7-O8 0°; O6-C7-C9-C10 174°; C11-C12-C13-C14 85° | 4.14
- 4: C1-C2-C3-S4 -103°; S4-C5-O6-C7 87°; C5-O6-C7-O8 1°; O6-C7-C9-C10 -180°; C11-C12-C13-C14 99° | 7.82
- 5: C1-C2-C3-S4 135°; S4-C5-O6-C7 -164°; C5-O6-C7-O8 1°; O6-C7-C9-C10 180°; C11-C12-C13-C14 92° | 8.02

C[P@](CCO[C@H]1C[C@H](Oc2cccnn2)CCCO1)CS(N)(=O)=O:

- 1: C1-P2-C3-C4 88°; P2-C3-C4-O5 -63°; C3-C4-O5-C6 -176°; C4-O5-C6-C7 175°; C7-C8-O9-C10 79° | 0.00
- 2: C1-P2-C3-C4 -63°; P2-C3-C4-O5 67°; C3-C4-O5-C6 -154°; C4-O5-C6-C7 -59°; C7-C8-O9-C10 158° | 6.05
- 3: C1-P2-C3-C4 75°; P2-C3-C4-O5 -180°; C3-C4-O5-C6 103°; C4-O5-C6-C7 176°; C7-C8-O9-C10 76° | 6.24
- 4: C1-P2-C3-C4 178°; P2-C3-C4-O5 175°; C3-C4-O5-C6 102°; C4-O5-C6-C7 177°; C7-C8-O9-C10 159° | 7.43
- 5: C1-P2-C3-C4 -77°; P2-C3-C4-O5 59°; C3-C4-O5-C6 -161°; C4-O5-C6-C7 -61°; C7-C8-O9-C10 -70° | 10.18

C[P@](CCO[C@H]1C[C@@H](Oc2cccnn2)CCCO1)CS(N)(=O)=O:

- 1: C1-P2-C3-C4 173°; P2-C3-C4-O5 62°; C3-C4-O5-C6 -164°; C4-O5-C6-C7 169°; C7-C8-O9-C10 -75° | 0.00
- 2: C1-P2-C3-C4 -42°; P2-C3-C4-O5 -175°; C3-C4-O5-C6 178°; C4-O5-C6-C7 172°; C7-C8-O9-C10 -158° | 5.38
- 3: C1-P2-C3-C4 83°; P2-C3-C4-O5 -179°; C3-C4-O5-C6 -175°; C4-O5-C6-C7 169°; C7-C8-O9-C10 -76° | 5.86
- 4: C1-P2-C3-C4 178°; P2-C3-C4-O5 -180°; C3-C4-O5-C6 -176°; C4-O5-C6-C7 170°; C7-C8-O9-C10 -77° | 6.09
- 5: C1-P2-C3-C4 -50°; P2-C3-C4-O5 -71°; C3-C4-O5-C6 -158°; C4-O5-C6-C7 166°; C7-C8-O9-C10 -157° | 7.05

C[P@](CCO[C@@H]1C[C@@H](Oc2cccnn2)CCCO1)CS(N)(=O)=O:

- 1: C1-P2-C3-C4 179°; P2-C3-C4-O5 -175°; C3-C4-O5-C6 163°; C4-O5-C6-C7 65°; C7-C8-O9-C10 -78°; hydrogen bond N22-H···N14 1.99 Å | 0.00
- 2: C1-P2-C3-C4 139°; P2-C3-C4-O5 72°; C3-C4-O5-C6 96°; C4-O5-C6-C7 -173°; C7-C8-O9-C10 -75°; hydrogen bond N22-H···N14 2.16 Å | 0.89
- 3: C1-P2-C3-C4 -171°; P2-C3-C4-O5 -58°; C3-C4-O5-C6 174°; C4-O5-C6-C7 -172°; C7-C8-O9-C10 -161° | 11.43
- 4: C1-P2-C3-C4 91°; P2-C3-C4-O5 -59°; C3-C4-O5-C6 172°; C4-O5-C6-C7 -171°; C7-C8-O9-C10 -159° | 15.21
- 5: C1-P2-C3-C4 -154°; P2-C3-C4-O5 -40°; C3-C4-O5-C6 -116°; C4-O5-C6-C7 -168°; C7-C8-O9-C10 -162° | 15.70

Cc1ccc(-c2cccnc2C(C)(C)C)cc1:

- 1: C4-C5-C6-C7 78°; N10-C11-C12-C13 -143° | 0.00
- 2: C4-C5-C6-C7 87°; N10-C11-C12-C13 1° | 0.63
- 3: C4-C5-C6-C7 -92°; N10-C11-C12-C13 -62° | 2.81